# Bond lengths and angles (computed, gas phase, atoms numbered as in the SMILES, hydrogens last)

## O=C[C@H](CO)CB(O)O

{"bond": "O1=C2", "length_angstrom": 1.207}
{"bond": "C2-C3", "length_angstrom": 1.510}
{"bond": "C3-C4", "length_angstrom": 1.515}
{"bond": "C4-O5", "length_angstrom": 1.431}
{"bond": "C3-C6", "length_angstrom": 1.540}
{"bond": "C6-B7", "length_angstrom": 1.586}
{"bond": "B7-O8", "length_angstrom": 1.366}
{"bond": "B7-O9", "length_angstrom": 1.354}

{"angle": "O1-C2-C3", "value_degrees": 124.9}
{"angle": "C2-C3-C4", "value_degrees": 109.6}
{"angle": "C2-C3-C6", "value_degrees": 107.6}
{"angle": "C4-C3-C6", "value_degrees": 115.5}
{"angle": "C3-C4-O5", "value_degrees": 108.6}
{"angle": "C3-C6-B7", "value_degrees": 119.2}
{"angle": "C6-B7-O8", "value_degrees": 115.8}
{"angle": "C6-B7-O9", "value_degrees": 125.5}
{"angle": "O8-B7-O9", "value_degrees": 118.6}

## O=[N+]([O-])/C=C/C=N/F

{"bond": "O1=N2", "length_angstrom": 1.224}
{"bond": "N2-O3", "length_angstrom": 1.220}
{"bond": "N2-C4", "length_angstrom": 1.455}
{"bond": "C4=C5", "length_angstrom": 1.331}
{"bond": "C5-C6", "length_angstrom": 1.449}
{"bond": "C6=N7", "length_angstrom": 1.279}
{"bond": "N7-F8", "length_angstrom": 1.396}

{"angle": "O1-N2-O3", "value_degrees": 125.7}
{"angle": "O1-N2-C4", "value_degrees": 115.5}
{"angle": "O3-N2-C4", "value_degrees": 118.8}
{"angle": "N2-C4-C5", "value_degrees": 120.5}
{"angle": "C4-C5-C6", "value_degrees": 120.9}
{"angle": "C5-C6-N7", "value_degrees": 116.9}
{"angle": "C6-N7-F8", "value_degrees": 108.5}

## O=[N+]([O-])/C=C/C=N\F

{"bond": "O1=N2", "length_angstrom": 1.224}
{"bond": "N2-O3", "length_angstrom": 1.220}
{"bond": "N2-C4", "length_angstrom": 1.456}
{"bond": "C4=C5", "length_angstrom": 1.331}
{"bond": "C5-C6", "length_angstrom": 1.452}
{"bond": "C6=N7", "length_angstrom": 1.280}
{"bond": "N7-F8", "length_angstrom": 1.401}

{"angle": "O1-N2-O3", "value_degrees": 125.8}
{"angle": "O1-N2-C4", "value_degrees": 115.4}
{"angle": "O3-N2-C4", "value_degrees": 118.8}
{"angle": "N2-C4-C5", "value_degrees": 120.6}
{"angle": "C4-C5-C6", "value_degrees": 119.8}
{"angle": "C5-C6-N7", "value_degrees": 127.1}
{"angle": "C6-N7-F8", "value_degrees": 109.7}

## O=[N+]([O-])/C=C\C=N\F

{"bond": "O1=N2", "length_angstrom": 1.223}
{"bond": "N2-O3", "length_angstrom": 1.224}
{"bond": "N2-C4", "length_angstrom": 1.453}
{"bond": "C4=C5", "length_angstrom": 1.335}
{"bond": "C5-C6", "length_angstrom": 1.453}
{"bond": "C6=N7", "length_angstrom": 1.280}
{"bond": "N7-F8", "length_angstrom": 1.394}

{"angle": "O1-N2-O3", "value_degrees": 125.1}
{"angle": "O1-N2-C4", "value_degrees": 115.3}
{"angle": "O3-N2-C4", "value_degrees": 119.6}
{"angle": "N2-C4-C5", "value_degrees": 125.3}
{"angle": "C4-C5-C6", "value_degrees": 129.2}
{"angle": "C5-C6-N7", "value_degrees": 114.1}
{"angle": "C6-N7-F8", "value_degrees": 108.7}

## CN(C)c1ccnc(Br)n1

{"bond": "C1-N2", "length_angstrom": 1.453}
{"bond": "N2-C3", "length_angstrom": 1.448}
{"bond": "N2-C4", "length_angstrom": 1.354}
{"bond": "C4:C5", "length_angstrom": 1.412}
{"bond": "C5:C6", "length_angstrom": 1.374}
{"bond": "C6:N7", "length_angstrom": 1.346}
{"bond": "N7:C8", "length_angstrom": 1.318}
{"bond": "C8-Br9", "length_angstrom": 1.894}
{"bond": "C8:N10", "length_angstrom": 1.319}
{"bond": "N10:C4", "length_angstrom": 1.345}

{"angle": "C1-N2-C3", "value_degrees": 118.1}
{"angle": "C1-N2-C4", "value_degrees": 119.5}
{"angle": "C3-N2-C4", "value_degrees": 119.4}
{"angle": "N2-C4-C5", "value_degrees": 122.7}
{"angle": "N2-C4-N10", "value_degrees": 117.3}
{"angle": "C5-C4-N10", "value_degrees": 120.1}
{"angle": "C4-C5-C6", "value_degrees": 116.8}
{"angle": "C5-C6-N7", "value_degrees": 123.8}
{"angle": "C6-N7-C8", "value_degrees": 113.4}
{"angle": "N7-C8-Br9", "value_degrees": 115.5}
{"angle": "N7-C8-N10", "value_degrees": 129.7}
{"angle": "Br9-C8-N10", "value_degrees": 114.8}
{"angle": "C8-N10-C4", "value_degrees": 116.2}